**Conformers, calculated (gas phase, atoms numbered as in the SMILES, hydrogens last, ±0.1 kcal/mol)**

NC(=O)c1nn[nH]c1COB(O)[C@@H]1CNC[C@H]2COCC[C@H]21

conformer  shape                                                                                                                                                                                                                                                               ΔE (kcal/mol)
1          H23-N1-C2-O3 178°; N1-C2-C4-N5 2°; N7-C8-C9-O10 -67°; C8-C9-O10-B11 76°; C9-O10-B11-O12 -2°; B11 on C13 axial; C18 on C17 equatorial; C21 on C22 axial; C16 on C17 axial; C13 on C22 equatorial; hydrogen bond N7-H···O12 2.05 Å; hydrogen bond O12-H···N15 1.83 Å  0.00
2          H23-N1-C2-O3 -1°; N1-C2-C4-N5 -1°; N7-C8-C9-O10 -10°; C8-C9-O10-B11 -75°; C9-O10-B11-O12 -15°; B11 on C13 axial; C18 on C17 equatorial; C21 on C22 axial; C16 on C17 axial; C13 on C22 equatorial; hydrogen bond N7-H···N15 1.84 Å                                  0.96
3          H23-N1-C2-O3 0°; N1-C2-C4-N5 0°; N7-C8-C9-O10 2°; C8-C9-O10-B11 -175°; C9-O10-B11-O12 2°; B11 on C13 axial; C18 on C17 equatorial; C21 on C22 axial; C16 on C17 axial; C13 on C22 equatorial; hydrogen bond O12-H···N15 1.89 Å                                      1.84
4          H23-N1-C2-O3 2°; N1-C2-C4-N5 3°; N7-C8-C9-O10 -71°; C8-C9-O10-B11 80°; C9-O10-B11-O12 -3°; B11 on C13 axial; C18 on C17 equatorial; C21 on C22 axial; C16 on C17 axial; C13 on C22 equatorial; hydrogen bond N7-H···O12 2.17 Å                                      8.33

CN(CC1CCC1)C(=O)CS(C)(=O)=O

conformer  shape                                                                                          ΔE (kcal/mol)
1          C1-N2-C3-C4 72°; N2-C3-C4-C5 171°; C1-N2-C8-O9 -174°; N2-C8-C10-S11 -97°; C8-C10-S11-C12 -64°  0.00
2          C1-N2-C3-C4 -79°; N2-C3-C4-C5 -66°; C1-N2-C8-O9 176°; N2-C8-C10-S11 91°; C8-C10-S11-C12 61°    0.53
3          C1-N2-C3-C4 72°; N2-C3-C4-C5 168°; C1-N2-C8-O9 180°; N2-C8-C10-S11 94°; C8-C10-S11-C12 62°     0.84
4          C1-N2-C3-C4 -94°; N2-C3-C4-C5 70°; C1-N2-C8-O9 0°; N2-C8-C10-S11 98°; C8-C10-S11-C12 63°       0.95
5          C1-N2-C3-C4 42°; N2-C3-C4-C5 164°; C1-N2-C8-O9 -7°; N2-C8-C10-S11 99°; C8-C10-S11-C12 61°      1.09

CN(C)[C@@H]1COC1=O

conformer  shape             ΔE (kcal/mol)
1          C1-N2-C4-C5 -73°  0.00
2          C1-N2-C4-C5 -76°  0.92

Cc1ccc(/C=N/C(=O)CCN)cc1

conformer  shape                                                                                                                             ΔE (kcal/mol)
1          C4-C5-C6-N7 180°; C6-N7-C8-O9 46°; N7-C8-C10-C11 175°; C8-C10-C11-N12 -63°; C10-C11-N12-H25 74°                                   0.00
2          C4-C5-C6-N7 178°; C6-N7-C8-O9 44°; N7-C8-C10-C11 178°; C8-C10-C11-N12 -65°; C10-C11-N12-H25 -169°                                 0.02
3          C4-C5-C6-N7 179°; C6-N7-C8-O9 -43°; N7-C8-C10-C11 83°; C8-C10-C11-N12 64°; C10-C11-N12-H25 59°                                    1.51
4          C4-C5-C6-N7 -180°; C6-N7-C8-O9 -42°; N7-C8-C10-C11 180°; C8-C10-C11-N12 177°; C10-C11-N12-H25 -176°                               1.74
5          C4-C5-C6-N7 175°; C6-N7-C8-O9 -48°; N7-C8-C10-C11 40°; C8-C10-C11-N12 -78°; C10-C11-N12-H25 68°; hydrogen bond N12-H···N7 2.27 Å  2.10

Cc1ccc(/C=N\C(=O)CCN)cc1

conformer  shape                                                                                               ΔE (kcal/mol)
1          C4-C5-C6-N7 -6°; C6-N7-C8-O9 -89°; N7-C8-C10-C11 -177°; C8-C10-C11-N12 61°; C10-C11-N12-H25 -79°    0.00
2          C4-C5-C6-N7 7°; C6-N7-C8-O9 89°; N7-C8-C10-C11 177°; C8-C10-C11-N12 -61°; C10-C11-N12-H25 -165°     0.04
3          C4-C5-C6-N7 -175°; C6-N7-C8-O9 89°; N7-C8-C10-C11 177°; C8-C10-C11-N12 -61°; C10-C11-N12-H25 -164°  0.05
4          C4-C5-C6-N7 162°; C6-N7-C8-O9 97°; N7-C8-C10-C11 -177°; C8-C10-C11-N12 68°; C10-C11-N12-H25 -71°    0.95
5          C4-C5-C6-N7 160°; C6-N7-C8-O9 98°; N7-C8-C10-C11 -176°; C8-C10-C11-N12 68°; C10-C11-N12-H25 -70°    0.98

O=C(Nc1cnccn1)Nc1ccon1

conformer  shape                                                                                                         ΔE (kcal/mol)
1          O1-C2-N3-C4 -179°; C2-N3-C4-C5 179°; O1-C2-N10-C11 1°; C2-N10-C11-C12 -1°; hydrogen bond N10-H···N9 1.90 Å    0.00
2          O1-C2-N3-C4 0°; C2-N3-C4-C5 -1°; O1-C2-N10-C11 -179°; C2-N10-C11-C12 179°; hydrogen bond N3-H···N15 1.94 Å    1.54
3          O1-C2-N3-C4 -1°; C2-N3-C4-C5 1°; O1-C2-N10-C11 0°; C2-N10-C11-C12 0°                                          3.12
4          O1-C2-N3-C4 2°; C2-N3-C4-C5 11°; O1-C2-N10-C11 -178°; C2-N10-C11-C12 41°                                      5.60
5          O1-C2-N3-C4 180°; C2-N3-C4-C5 -180°; O1-C2-N10-C11 0°; C2-N10-C11-C12 -180°; hydrogen bond N10-H···N9 1.88 Å  6.23